## Conformers, calculated (gas phase, atoms numbered as in the SMILES, hydrogens last, machine-learned potential, ±0.004 eV)

### CCn1nnc2c1[C@]1(S)SCN(C(F)F)[C@H]1[C@@H](C)[C@H]2Cl

conformer,shape,relative energy (eV)
1,C1-C2-N3-N4 -82°; C7-C8-S9-H26 42°; C11-N12-C13-F14 53°,0.000
2,C1-C2-N3-N4 70°; C7-C8-S9-H26 45°; C11-N12-C13-F14 -65°,0.015
3,C1-C2-N3-N4 -82°; C7-C8-S9-H26 -100°; C11-N12-C13-F14 -61°,0.022

### CCn1nnc2c1[C@]1(S)SCN(C(F)F)[C@@H]1[C@H](C)[C@H]2Cl

conformer,shape,relative energy (eV)
1,C1-C2-N3-N4 -70°; C7-C8-S9-H26 -171°; C11-N12-C13-F14 -64°,0.000
2,C1-C2-N3-N4 73°; C7-C8-S9-H26 -171°; C11-N12-C13-F14 53°,0.002
3,C1-C2-N3-N4 -78°; C7-C8-S9-H26 62°; C11-N12-C13-F14 -57°,0.012
4,C1-C2-N3-N4 -78°; C7-C8-S9-H26 64°; C11-N12-C13-F14 76°,0.023
5,C1-C2-N3-N4 71°; C7-C8-S9-H26 60°; C11-N12-C13-F14 -171°,0.044

### CCn1nnc2c1[C@]1(S)SCN(C(F)F)[C@@H]1[C@H](C)[C@@H]2Cl

conformer,shape,relative energy (eV)
1,C1-C2-N3-N4 -71°; C7-C8-S9-H26 -172°; C11-N12-C13-F14 -180°,0.000
2,C1-C2-N3-N4 -71°; C7-C8-S9-H26 40°; C11-N12-C13-F14 -179°,0.021
3,C1-C2-N3-N4 -75°; C7-C8-S9-H26 -170°; C11-N12-C13-F14 66°,0.070
4,C1-C2-N3-N4 70°; C7-C8-S9-H26 38°; C11-N12-C13-F14 66°,0.097